Geometry (calculated, isolated molecules, Å, at the energy minimum)

CCC/C(=N\O)NC(C)=O, C6H12N2O2

Rotational constants (GHz): 1.553, 0.968, 0.627

22
CCC/C(=N\O)NC(C)=O C6H12N2O2
H 2.4869 -2.4635 1.6128
H -0.4361 3.6164 1.1127
H 0.1449 1.1818 1.2069
H -1.4062 0.9982 -1.4092
C -0.7889 -0.7580 -0.4499
H -3.7179 -1.1421 -0.7597
C 1.6030 -1.2461 0.1125
C 2.4657 -2.4156 0.5246
H -1.5925 1.4042 1.0179
N 0.2935 -1.5852 -0.1220
N -1.9061 -1.3874 -0.4442
H 2.1018 -3.3665 0.1415
C -0.5982 0.6918 -0.7482
H 0.3536 0.8327 -1.2530
H -1.1459 3.3825 -0.4839
O -2.9752 -0.5355 -0.7740
O 2.0437 -0.1180 0.0300
C -0.3938 3.0076 0.2109
H 3.4763 -2.2375 0.1721
C -0.6278 1.5389 0.5261
H 0.5861 3.1482 -0.2448
H 0.0331 -2.5470 0.0209

CCC/C(=N/O)c1cccs1, C8H11NOS

Rotational constants (GHz): 1.429, 0.755, 0.566

22
CCC/C(=N/O)c1cccs1 C8H11NOS
C 2.4644 -0.0111 -1.1325
N -0.7949 -0.1948 -2.0575
H -2.7033 -2.3419 2.7841
H -0.0636 2.1795 -0.1693
O -1.6441 -1.3086 -2.0750
S -2.0480 -1.7661 0.5191
H -1.7204 -1.4945 -3.0132
C 0.3746 1.3960 -0.7893
H -0.3503 1.1455 1.7827
H -1.4717 -0.2122 3.7146
C -0.5696 0.2253 -0.8618
C -0.9088 0.2360 1.6284
H 2.5512 0.3392 -2.1612
H 0.4655 1.7918 -1.8004
C -2.1590 -1.6093 2.2118
C -1.1027 -0.3240 0.3813
H 3.4656 -0.2185 -0.7579
C 1.7649 1.0241 -0.2637
H 1.9105 -0.9488 -1.1515
H 2.3636 1.9357 -0.2220
C -1.5129 -0.4952 2.6746
H 1.6890 0.6517 0.7586

CCC/C(=N\O)c1cccs1, C8H11NOS

Rotational constants (GHz): 1.566, 0.619, 0.463

22
CCC/C(=N\O)c1cccs1 C8H11NOS
H -1.4307 0.5279 -0.4179
H 1.4622 -1.0124 -3.8230
H 2.4886 -3.2127 -2.8227
H -0.5160 -1.8142 3.3917
C 0.4829 -1.3252 -0.6373
H 0.6858 1.6573 0.3116
C -0.2119 -0.9038 0.5758
H -1.8461 0.2493 1.2687
S 1.4219 -2.7699 -0.6789
H -1.8082 2.7849 1.6899
N -0.0418 -1.6535 1.6059
H 0.0051 0.2498 -2.0405
C -0.9741 2.8528 0.9915
C -1.0141 0.3630 0.5758
C 0.5192 -0.6793 -1.8484
C 1.3084 -1.3589 -2.8133
H -0.3615 3.7049 1.2816
H -1.3847 3.0567 0.0019
C 1.8538 -2.5068 -2.3141
O -0.7180 -1.1529 2.7265
C -0.1642 1.5658 0.9907
H 0.2433 1.3770 1.9844

CCC/C(Br)=N/O, C4H8BrNO

Rotational constants (GHz): 2.135, 1.310, 0.959

15
CCC/C(Br)=N/O C4H8BrNO
H -0.4880 -2.9591 -2.2818
H 0.5793 -0.6580 2.0259
C -0.2434 0.0172 1.7887
C 0.2215 1.1419 0.8762
H -1.0289 -0.5723 1.3161
O -0.8359 -2.0660 -2.2191
H -0.6138 1.8027 0.6415
Br -1.6578 0.6743 -1.8914
C 0.8372 0.6261 -0.4243
H -0.6380 0.4115 2.7233
H 1.6999 -0.0056 -0.2100
H 0.9721 1.7498 1.3825
H 1.1719 1.4644 -1.0368
N 0.1310 -1.4267 -1.4553
C -0.1071 -0.2000 -1.2355

CCC/C(CC#N)=N\O, C6H10N2O

Rotational constants (GHz): 1.659, 1.360, 0.821

19
CCC/C(CC#N)=N\O C6H10N2O
C -0.9424 0.8230 -0.2298
C -0.0920 -0.4008 -0.5871
C 0.2683 -1.1277 2.3485
H -2.8260 -0.0357 -0.8635
H 2.3013 -1.1879 1.8416
O 2.0501 1.0324 -1.2338
H 2.9006 1.4674 -1.3224
H -1.1759 0.8032 0.8353
C 1.3349 -1.3502 1.3695
H 0.1335 -0.3810 -1.6537
H -0.3543 1.7209 -0.4168
N -0.5887 -0.9441 3.1018
N 2.2415 0.2402 -0.0938
H -2.0079 0.9040 -2.1109
H -2.8322 1.7235 -0.7858
C -2.2264 0.8568 -1.0438
H -0.6587 -1.3103 -0.3784
C 1.1951 -0.4421 0.1758
H 1.2791 -2.3916 1.0473

CCC/C(COC)=N/O, C6H13NO2

Rotational constants (GHz): 1.554, 1.198, 0.720

22
CCC/C(COC)=N/O C6H13NO2
C -0.6984 1.3523 -0.8889
C -0.9956 0.7129 0.4677
H 0.3623 -3.2502 -1.4472
H -1.7599 2.2166 -2.5723
C 0.2524 0.2815 1.1699
H -2.6014 0.8749 -1.7986
C 1.0075 -2.7232 -0.7506
H 1.2919 -3.3988 0.0612
H -0.1295 0.6491 -1.4982
H 1.9819 -0.5372 0.2247
O 0.2840 -1.6180 -0.2604
H -1.5136 1.4248 1.1102
H 1.9147 -2.4003 -1.2705
H 1.9961 1.0807 3.4344
C 1.0466 -0.8933 0.6759
O 1.8490 0.4928 2.6915
H -1.6410 -0.1539 0.3208
N 0.6295 0.9814 2.1705
H 1.3247 -1.5247 1.5258
C -1.9759 1.7483 -1.6133
H -2.5573 2.4537 -1.0188
H -0.0681 2.2304 -0.7338